Conformers of CCCC(=O)c1c(/C=N\O)ccc(C=O)c1O (computed, isolated molecules, atoms numbered as in the SMILES, hydrogens last, ±0.1 kcal/mol)

conformer: shape | energy above the lowest (kcal/mol)
1: C1-C2-C3-C4 70°; C2-C3-C4-O5 20°; C3-C4-C6-C7 -114°; C6-C7-C8-N9 143°; C8-N9-O10-H26 -177°; hydrogen bond O17-H···O15 1.75 Å | 0.00
2: C1-C2-C3-C4 67°; C2-C3-C4-O5 36°; C3-C4-C6-C7 130°; C6-C7-C8-N9 -128°; C8-N9-O10-H26 178°; hydrogen bond O17-H···O15 1.74 Å | 0.21
3: C1-C2-C3-C4 60°; C2-C3-C4-O5 -129°; C3-C4-C6-C7 -140°; C6-C7-C8-N9 -143°; C8-N9-O10-H26 175°; hydrogen bond O17-H···O15 1.72 Å | 0.33
4: C1-C2-C3-C4 176°; C2-C3-C4-O5 -49°; C3-C4-C6-C7 124°; C6-C7-C8-N9 -137°; C8-N9-O10-H26 177°; hydrogen bond O17-H···O15 1.74 Å | 0.49
5: C1-C2-C3-C4 -177°; C2-C3-C4-O5 26°; C3-C4-C6-C7 131°; C6-C7-C8-N9 -129°; C8-N9-O10-H26 177°; hydrogen bond O17-H···O15 1.73 Å | 0.68